Bond dissociation enthalpy by substituent (calculated, gas phase, 298.15 K, ±0.4 kcal/mol):

substituent	molecule	product	bond dissociation enthalpy (kcal/mol)
H	N#CCCN	N#C[CH]CN + [H]	93.4
fluoromethyl	N#CCC(N)CF	N#C[CH]C(N)CF + [H]	93.7
hydroxymethyl	N#CCC(N)CO	N#C[CH]C(N)CO + [H]	93.8
methoxymethyl	COCC(N)CC#N	COCC(N)[CH]C#N + [H]	93.9
methyl	CC(N)CC#N	CC(N)[CH]C#N + [H]	94.3
2-thienyl	N#CCC(N)c1cccs1	N#C[CH]C(N)c1cccs1 + [H]	94.7
2-furyl	N#CCC(N)c1ccco1	N#C[CH]C(N)c1ccco1 + [H]	94.9
cyano	N#CCC(N)C#N	N#C[CH]C(N)C#N + [H]	95.8